**Bond lengths and angles (calculated, gas phase, atoms numbered as in the SMILES, hydrogens last)**

**C=C[C@H]1CCC[C@@H](C)C1**

bond: length (Å)
- C1=C2: 1.332
- C2-C3: 1.496
- C3-C4: 1.531
- C4-C5: 1.524
- C5-C6: 1.524
- C6-C7: 1.526
- C7-C8: 1.521
- C7-C9: 1.526
- C9-C3: 1.531

angle: value (degrees)
- C1-C2-C3: 125.0
- C2-C3-C4: 111.0
- C2-C3-C9: 110.9
- C4-C3-C9: 109.9
- C3-C4-C5: 111.5
- C4-C5-C6: 111.2
- C5-C6-C7: 111.8
- C6-C7-C8: 111.3
- C6-C7-C9: 110.1
- C8-C7-C9: 111.0
- C7-C9-C3: 112.6

**O=C(O)c1ccnnn1**

bond: length (Å)
- O1=C2: 1.199
- C2-O3: 1.329
- C2-C4: 1.506
- C4:C5: 1.380
- C5:C6: 1.380
- C6:N7: 1.340
- N7:N8: 1.317
- N8:N9: 1.323
- N9:C4: 1.332

angle: value (degrees)
- O1-C2-O3: 123.9
- O1-C2-C4: 121.8
- O3-C2-C4: 114.3
- C2-C4-C5: 121.9
- C2-C4-N9: 115.9
- C5-C4-N9: 122.3
- C4-C5-C6: 114.3
- C5-C6-N7: 122.4
- C6-N7-N8: 120.0
- N7-N8-N9: 120.6
- N8-N9-C4: 120.4